**Conformers (calculated, gas phase, atoms numbered as in the SMILES, hydrogens last, ±0.4 kJ/mol)**

Cc1nc2[nH]nnc2c(CCO)c1F:

conformer: shape | relative energy (kJ/mol)
1: C8-C9-C10-C11 22°; C9-C10-C11-O12 -77°; C10-C11-O12-H23 80°; hydrogen bond O12-H···N7 1.94 Å | 0.0
2: C8-C9-C10-C11 81°; C9-C10-C11-O12 -52°; C10-C11-O12-H23 -38° | 5.2
3: C8-C9-C10-C11 68°; C9-C10-C11-O12 63°; C10-C11-O12-H23 -72° | 9.6
4: C8-C9-C10-C11 87°; C9-C10-C11-O12 -180°; C10-C11-O12-H23 70° | 10.3
5: C8-C9-C10-C11 94°; C9-C10-C11-O12 -180°; C10-C11-O12-H23 -68° | 12.2

C[Si](C)(C)c1ccc(-c2ccc(F)cc2)[nH]1:

1: C1-Si2-C5-C6 7°; C7-C8-C9-C10 -150° | 0.0
2: C1-Si2-C5-C6 -176°; C7-C8-C9-C10 152° | 0.4

COC(=O)[C@@H]1CO[C@@H](CCOC(C)(C)C)C1:

1: C1-O2-C3-O4 0°; O2-C3-C5-C6 -76°; O7-C8-C9-C10 -61°; C8-C9-C10-O11 -64°; C9-C10-O11-C12 165° | 0.0
2: C1-O2-C3-O4 1°; O2-C3-C5-C6 -152°; O7-C8-C9-C10 -65°; C8-C9-C10-O11 -65°; C9-C10-O11-C12 154° | 1.6
3: C1-O2-C3-O4 1°; O2-C3-C5-C6 -131°; O7-C8-C9-C10 57°; C8-C9-C10-O11 69°; C9-C10-O11-C12 173° | 1.6
4: C1-O2-C3-O4 -1°; O2-C3-C5-C6 51°; O7-C8-C9-C10 59°; C8-C9-C10-O11 69°; C9-C10-O11-C12 173° | 4.7